# Acidities of CC(=O)ON1CCN(C)CC1, calculated (isolated molecules, 298.15 K, machine-learned potential, ±2 kJ/mol)

ion formed,atom,deprotonation enthalpy (kJ/mol)
[CH2-]C(=O)ON1CCN(C)CC1,C,1545.8